Conformers (computed, gas phase, atoms numbered as in the SMILES, hydrogens last, ±0.4 kJ/mol):

NS(=O)(=O)c1ccccc1C=O:

| conformer | shape | energy above the lowest (kJ/mol) |
| --- | --- | --- |
| 1 | H13-N1-S2-O3 54°; N1-S2-C5-C6 -117°; C9-C10-C11-O12 155°; hydrogen bond N1-H···O12 2.00 Å | 0.0 |
| 2 | H13-N1-S2-O3 148°; N1-S2-C5-C6 118°; C9-C10-C11-O12 -7° | 6.1 |
| 3 | H13-N1-S2-O3 49°; N1-S2-C5-C6 111°; C9-C10-C11-O12 -9° | 9.6 |
| 4 | H13-N1-S2-O3 -130°; N1-S2-C5-C6 0°; C9-C10-C11-O12 0° | 9.6 |

19
NS(=O)(=O)c1ccccc1C=O conformer 1, 0.0 kJ/mol
N 1.3132 2.1978 1.3015
S -0.1875 1.9665 0.7376
O -1.0466 1.7897 1.8567
O -0.4137 2.9886 -0.2308
C -0.2103 0.4216 -0.1594
C -0.5072 0.4975 -1.5128
C -0.6606 -0.6630 -2.2704
C -0.5432 -1.9068 -1.6708
C -0.2574 -1.9844 -0.3121
C -0.0667 -0.8368 0.4549
C 0.3397 -1.0825 1.8592
O 0.9471 -0.3177 2.5733
H 1.5965 1.4576 1.9335
H 1.9781 2.4378 0.5821
H -0.6362 1.4720 -1.9591
H -0.8894 -0.5847 -3.3234
H -0.6777 -2.8093 -2.2485
H -0.1660 -2.9507 0.1674
H 0.0879 -2.0932 2.2209

19
NS(=O)(=O)c1ccccc1C=O conformer 2, 6.1 kJ/mol
N 2.1952 -1.3243 0.7265
S 1.7874 0.2577 0.9190
O 2.5965 0.9834 -0.0068
O 1.7769 0.5839 2.3076
C 0.1032 0.2943 0.3680
C -0.8501 0.6767 1.3037
C -2.1897 0.7485 0.9349
C -2.5719 0.4318 -0.3622
C -1.6158 0.0442 -1.2919
C -0.2687 -0.0267 -0.9463
C 0.6926 -0.4504 -2.0085
O 0.3162 -0.8382 -3.0912
H 2.1126 -1.8427 1.5900
H 3.1172 -1.3991 0.3184
H -0.5335 0.9155 2.3075
H -2.9275 1.0515 1.6635
H -3.6118 0.4865 -0.6503
H -1.8889 -0.2100 -2.3060
H 1.7602 -0.3825 -1.7759

19
NS(=O)(=O)c1ccccc1C=O conformer 3, 9.6 kJ/mol
N -0.3243 -2.3506 -1.4899
S 1.0059 -1.5522 -0.9835
O 1.7334 -2.4726 -0.1790
O 1.5714 -0.9493 -2.1437
C 0.4464 -0.2549 0.0994
C 0.7656 -0.3887 1.4461
C 0.3522 0.5780 2.3562
C -0.3885 1.6711 1.9238
C -0.7111 1.7996 0.5804
C -0.2966 0.8483 -0.3503
C -0.6854 1.0734 -1.7738
O -1.4617 1.9442 -2.0969
H -0.8215 -2.8295 -0.7539
H -0.9166 -1.8309 -2.1200
H 1.3406 -1.2447 1.7646
H 0.6120 0.4732 3.3996
H -0.7119 2.4219 2.6302
H -1.2854 2.6404 0.2188
H -0.2245 0.4233 -2.5280

19
NS(=O)(=O)c1ccccc1C=O conformer 4, 9.6 kJ/mol
N 0.4693 2.7902 -0.7112
S -0.0485 1.3879 -1.3761
O -1.4266 1.5468 -1.7155
O 0.9117 0.9903 -2.3557
C 0.0383 0.2197 -0.0463
C 0.4787 0.6086 1.2126
C 0.5406 -0.3263 2.2410
C 0.1645 -1.6438 2.0127
C -0.2750 -2.0275 0.7534
C -0.3449 -1.1085 -0.2904
C -0.8287 -1.6010 -1.6163
O -1.1482 -2.7551 -1.7885
H 1.3240 3.1077 -1.1437
H -0.2616 3.4862 -0.7000
H 0.7688 1.6329 1.3822
H 0.8838 -0.0188 3.2183
H 0.2132 -2.3688 2.8121
H -0.5741 -3.0453 0.5468
H -0.8853 -0.8750 -2.4353

CCC(=C=O)CCCO:

| conformer | shape | energy above the lowest (kJ/mol) |
| --- | --- | --- |
| 1 | C1-C2-C3-C4 123°; C2-C3-C6-C7 -62°; C3-C6-C7-C8 -61°; C6-C7-C8-O9 -59°; C7-C8-O9-H21 174° | 0.0 |
| 2 | C1-C2-C3-C4 123°; C2-C3-C6-C7 -57°; C3-C6-C7-C8 -57°; C6-C7-C8-O9 -59°; C7-C8-O9-H21 83° | 1.8 |
| 3 | C1-C2-C3-C4 108°; C2-C3-C6-C7 162°; C3-C6-C7-C8 -66°; C6-C7-C8-O9 -59°; C7-C8-O9-H21 177° | 3.0 |
| 4 | C1-C2-C3-C4 116°; C2-C3-C6-C7 -175°; C3-C6-C7-C8 178°; C6-C7-C8-O9 -62°; C7-C8-O9-H21 -67° | 3.7 |
| 5 | C1-C2-C3-C4 6°; C2-C3-C6-C7 99°; C3-C6-C7-C8 -56°; C6-C7-C8-O9 -59°; C7-C8-O9-H21 -177° | 4.0 |